**Computed tautomeric equilibria (isolated molecules, 298.15 K, ±0.2 to 0.7 kcal/mol)**

| tautomer A | tautomer B | ΔH (A to B) (kcal/mol) | ΔG (A to B) (kcal/mol) | B at equilibrium (%) |
| --- | --- | --- | --- | --- |
| [O-][N+](O)=CNCBr | O=[N+]([O-])CNCBr | -8.9 | -8.7 | >99 |
| CSCNS(=O)(=O)C=CO | CSCNS(=O)(=O)CC=O | -1.7 | -2.6 | 99 |
| NCC1CC(Br)CC=C1O | NCC1CC(Br)CCC1=O | -7.9 | -8.1 | >99 |
| NCC1=C(O)CCC(Br)C1 | NCC1CC(Br)CCC1=O | -6.4 | -6.3 | >99 |
| N=C(O)c1ccnc(CN)c1 | NCc1cc(C(N)=O)ccn1 | -11.7 | -12.1 | >99 |
| OC(O)=NBr | O=C(O)NBr | -8.5 | -8.9 | >99 |
| COC(O)=C1CCCC(C)N1 | COC(=O)C1CCCC(C)N1 | -24.8 | -24.7 | >99 |
| CSCOC(O)=CS | CSCOC(=O)CS | -20.7 | -21.3 | >99 |
| CSCOC(O)C=S | CSCOC(=O)CS | -24.6 | -25.3 | >99 |
| C=C(O)CC(O)=NCS | CC(=O)CC(=O)NCS | -26.8 | -27.5 | >99 |
| CC(=O)CC(O)=NCS | CC(=O)CC(=O)NCS | -13.7 | -13.9 | >99 |
| CC(O)=CC(=O)NCS | CC(=O)CC(=O)NCS | 1.1 | 0.4 | 35 |
| CC(=O)C=C(O)NCS | CC(=O)CC(=O)NCS | -6.4 | -6.4 | >99 |
| CN(C)CC=CC=[N+]([O-])O | CN(C)CC=CC[N+](=O)[O-] | -6.3 | -6.3 | >99 |
| COC(O)=C1CC(NC(C)=O)C(=O)O1 | COC(=O)C1CC(NC(C)=O)C(=O)O1 | -26.2 | -25.7 | >99 |
| COC(=O)C1CC(NC(C)=O)=C(O)O1 | COC(=O)C1CC(NC(C)=O)C(=O)O1 | -20.5 | -21.4 | >99 |
| C=C(O)NC1CC(C(=O)OC)OC1=O | COC(=O)C1CC(NC(C)=O)C(=O)O1 | -26.1 | -27.1 | >99 |
| C=C(O)NC1=C(O)OC(=C(O)OC)C1 | COC(=O)C1CC(NC(C)=O)C(=O)O1 | -76.4 | -75.7 | >99 |
| C=C(O)OCOC(O)=C(N)N | CC(=O)OCOC(=O)C(N)N | -47.1 | -47.7 | >99 |
| C=C(O)OCOC(O)C(=N)N | CC(=O)OCOC(=O)C(N)N | -33.1 | -34.2 | >99 |
| CC(=O)OCOC(O)C(=N)N | CC(=O)OCOC(=O)C(N)N | -5.8 | -6.9 | >99 |
| C=C(O)OCOC(=O)C(N)N | CC(=O)OCOC(=O)C(N)N | -25.6 | -26.9 | >99 |
| COc1ccc(C(N)=C(O)NCN(C)C)cc1 | COc1ccc(C(N)C(=O)NCN(C)C)cc1 | -20.5 | -20.4 | >99 |
| COc1ccc(C(N)C(O)=NCN(C)C)cc1 | COc1ccc(C(N)C(=O)NCN(C)C)cc1 | -12.7 | -12.8 | >99 |
| COc1ccc(C(=N)C(O)NCN(C)C)cc1 | COc1ccc(C(N)C(=O)NCN(C)C)cc1 | -19.1 | -19.3 | >99 |